# Geometry (calculated, isolated molecules, Å, at the energy minimum)

## CC(C)(C)C/N=C\CC(=O)O, C8H15NO2

26
CC(C)(C)C/N=C\CC(=O)O
C -1.411 0.526 -2.385
C -0.034 0.378 -1.746
C 0.803 1.622 -2.025
C 0.667 -0.856 -2.308
C -0.225 0.210 -0.238
N 1.046 0.048 0.453
C 1.024 -0.289 1.678
C -0.215 -0.540 2.495
C 0.081 -0.873 3.931
O 1.169 -1.043 4.410
O -1.056 -0.972 4.648
H -2.031 -0.351 -2.192
H -1.932 1.403 -1.997
H -1.320 0.641 -3.466
H 0.953 1.746 -3.098
H 1.776 1.544 -1.544
H 0.304 2.517 -1.649
H 1.641 -0.989 -1.839
H 0.073 -1.755 -2.129
H 0.810 -0.755 -3.384
H -0.741 1.094 0.158
H -0.881 -0.651 -0.058
H 1.972 -0.411 2.192
H -0.793 -1.368 2.076
H -0.887 0.321 2.470
H -0.792 -1.197 5.549

Rotational constants (GHz): 2.727, 0.398, 0.378

## O=CCOC(=O)c1cccc(O)c1, C9H8O4

21
O=CCOC(=O)c1cccc(O)c1
O 1.074 -2.588 -2.248
C 0.339 -2.175 -3.103
C -0.809 -1.228 -2.847
O -0.905 -0.859 -1.487
C 0.027 0.037 -1.092
O 0.809 0.545 -1.854
C -0.052 0.330 0.360
C -0.937 -0.333 1.204
C -0.954 -0.005 2.556
C -0.104 0.969 3.060
C 0.779 1.624 2.205
O 1.592 2.569 2.756
C 0.810 1.308 0.856
H 0.450 -2.475 -4.160
H -0.688 -0.354 -3.489
H -1.743 -1.728 -3.101
H -1.594 -1.092 0.809
H -1.634 -0.514 3.223
H -0.108 1.231 4.108
H 2.155 2.936 2.071
H 1.491 1.801 0.175

Rotational constants (GHz): 1.945, 0.416, 0.379